# Torsional energies (calculated, isolated molecules, the rest relaxed at each angle, atoms numbered as in the SMILES, hydrogens last, ±0.4 kJ/mol)

## C[C@@H](C=O)C(F)(F)F

| C1-C2-C5-F6 angle (degrees) | relative energy (kJ/mol) |
| --- | --- |
| -150 | 9.5 |
| -120 | 17.0 |
| -90 | 6.4 |
| -60 | 0.0 |
| -30 | 9.3 |
| 0 | 17.0 |
| 30 | 6.5 |
| 60 | 0.0 |
| 90 | 9.3 |
| 120 | 17.0 |
| 150 | 6.7 |
| 180 | 0.0 |

## C=C(C)[C@@H](C)Cl

| C1-C2-C4-C5 angle (degrees) | relative energy (kJ/mol) |
| --- | --- |
| -150 | 12.0 |
| -120 | 6.2 |
| -90 | 7.1 |
| -60 | 11.3 |
| -30 | 5.5 |
| 0 | 1.9 |
| 30 | 9.9 |
| 60 | 15.6 |
| 90 | 5.3 |
| 120 | 0.0 |
| 150 | 4.9 |
| 180 | 17.6 |